Bonds broken and formed (calculated, isolated molecules, 298.15 K, bond dissociation enthalpies in kJ/mol, ±3 kJ/mol)

CC1CCC(C(=O)O)C(C(C)(C)C)C1 + water (O) → tert-butanol (CC(C)(C)O) + CC1CCC(C(=O)O)CC1; broken C-C in CC1CCC(C(=O)O)C(C(C)(C)C)C1 340.4, O-H in water (O) 496.4; formed C-O in tert-butanol (CC(C)(C)O) 402.1, C-H in CC1CCC(C(=O)O)CC1 417.0; ΔH 836.8 - 819.1 = 17.7 kJ/mol